**Geometry (calculated, gas phase, Å, at the energy minimum)**

45
C17H21N3O3S
C 2.1242 0.5102 -1.6734
H 0.1313 3.3611 -1.6627
S 2.5013 -3.2872 1.2532
C -2.7068 2.9654 -0.0709
C -0.0372 -0.0213 0.6919
H -0.5798 -1.6657 -1.6381
H 2.4279 -0.8894 1.4792
C 1.0906 -4.1107 1.9798
C -5.2183 5.0926 0.9903
C 0.4708 2.4071 -1.2631
O -0.0759 -1.3270 0.9953
C -1.7676 2.3272 -0.4937
C 1.4324 1.7503 -2.2402
H -0.5680 -0.2716 -2.6992
C 0.8769 -3.9676 3.4565
H 0.9866 2.5979 -0.3192
C 1.6907 -1.4254 -3.2270
N -0.7554 1.6332 -1.0057
H 2.5502 -1.6673 3.0546
O -4.7961 3.0192 1.0151
C 2.0763 -1.7259 2.0768
C 0.0949 -3.1081 2.4964
H 2.7495 -1.6730 -3.2931
H -5.7237 6.0304 1.1434
H 0.9251 1.5274 -3.1813
C -0.1617 -0.6672 -1.7662
H 1.1183 -2.3385 -3.3917
H 1.4536 -0.7328 -4.0374
C -0.7202 0.2189 -0.6474
C 0.5589 -1.7055 2.2369
H 3.1083 0.3978 -2.1320
H -0.9633 -3.2915 2.3843
H -1.7625 -0.0688 -0.5016
H 0.7667 -5.0017 1.4656
H 1.6861 -1.5049 -1.0996
C -3.8026 3.6982 0.4158
O 0.4584 0.8265 1.3872
H 0.2636 -0.9908 3.0034
H 0.3280 -4.7494 3.9589
H 2.3073 0.6843 -0.6101
N -4.0036 4.9854 0.3683
H 2.1866 2.5058 -2.4657
H 1.6653 -3.5173 4.0420
N -5.7467 3.9752 1.3974
C 1.3596 -0.8055 -1.8734

Structure: C[C@H]1CCCN(C#Cc2ncno2)[C@H](C(=O)O[C@@H]2CS[C@H]3C[C@@H]23)C1

22
C5H14N2O
H -0.3932 0.7768 3.0157
H 0.2924 -2.4873 -1.2117
N 0.3003 -0.3687 1.4390
H -0.9315 1.0248 -0.5265
H -2.2234 0.5346 1.3639
H -0.9889 -1.8863 -0.1359
C -0.2022 0.9072 1.9494
O -1.3319 1.7737 -0.0436
C 0.9566 -0.0946 -2.1627
C -1.4961 1.3511 1.2911
H 0.5398 1.7087 1.8328
H 1.7704 -0.8170 -2.3196
H 1.6246 0.6311 0.1245
C 1.0601 -0.3056 0.2130
H 0.2963 -0.1307 -3.0267
H -1.1410 -1.6867 -1.8916
H -1.8909 2.2055 1.8415
C -0.4454 -1.6870 -1.0547
H 1.3847 0.9043 -2.0956
H 0.8482 -0.8307 2.1471
H 1.7772 -1.1398 0.2096
N 0.1938 -0.3832 -0.9593

Structure: CN(C)CNCCO